**Geometry of COC(=O)[C@@H]1CCc2cccc(NNC=O)c2C1, C13H16N2O3, calculated (isolated molecules, Å, at the energy minimum)**

Rotational constants (GHz): 0.701, 0.214, 0.169

34
COC(=O)[C@@H]1CCc2cccc(NNC=O)c2C1
H -3.141 -0.930 -0.949
H -2.259 -1.663 1.190
H -3.079 -0.139 1.455
C 0.188 -0.053 -0.703
H 2.199 1.272 -0.394
H 4.666 0.297 1.315
H 0.178 0.882 -1.273
N 3.406 1.886 1.055
H 2.236 1.465 3.196
C -1.102 -0.878 -2.672
H -2.571 -1.046 -4.837
C -2.036 -1.940 -4.529
H 1.121 -0.559 -0.960
C 1.346 1.055 2.741
C -0.915 0.255 2.940
O 5.357 2.000 2.209
H -2.627 -2.828 -4.722
C 0.164 0.238 0.778
H -1.087 -1.987 -5.058
C -0.954 -0.017 1.570
C 0.227 0.777 3.520
H -2.407 0.666 -0.773
H 0.255 0.980 4.582
C -0.988 -0.899 -1.167
C 4.555 1.359 1.572
H -1.790 0.054 3.545
C -2.287 -0.394 -0.536
H 3.133 2.805 1.378
C 1.309 0.796 1.377
O -1.816 -1.925 -3.114
H -0.850 -1.939 -0.863
C -2.214 -0.592 0.970
N 2.435 1.034 0.557
O -0.651 -0.029 -3.399